## Effects of one substituent, computed (gas phase, 298.15 K, machine-learned potential, ±0.6 kcal/mol)

### Bond dissociation enthalpy

substituent: molecule | product | bond dissociation enthalpy (kcal/mol)
hydroxymethyl: O=C(NC(F)CO)c1ccccc1 | O=C(NC(F)CO)c1[c]cccc1 + [H] | 109.2
methyl: CC(F)NC(=O)c1ccccc1 | CC(F)NC(=O)c1[c]cccc1 + [H] | 110.6
H: O=C(NCF)c1ccccc1 | O=C(NCF)c1[c]cccc1 + [H] | 110.6
tert-butyl: CC(C)(C)C(F)NC(=O)c1ccccc1 | CC(C)(C)C(F)NC(=O)c1[c]cccc1 + [H] | 110.6
isopropyl: CC(C)C(F)NC(=O)c1ccccc1 | CC(C)C(F)NC(=O)c1[c]cccc1 + [H] | 110.7
ethyl: CCC(F)NC(=O)c1ccccc1 | CCC(F)NC(=O)c1[c]cccc1 + [H] | 110.7
cyclopropyl: O=C(NC(F)C1CC1)c1ccccc1 | O=C(NC(F)C1CC1)c1[c]cccc1 + [H] | 110.8
dimethylamino: CN(C)C(F)NC(=O)c1ccccc1 | CN(C)C(F)NC(=O)c1[c]cccc1 + [H] | 110.8
trifluoromethyl: O=C(NC(F)C(F)(F)F)c1ccccc1 | O=C(NC(F)C(F)(F)F)c1[c]cccc1 + [H] | 110.8
vinyl: C=CC(F)NC(=O)c1ccccc1 | C=CC(F)NC(=O)c1[c]cccc1 + [H] | 110.8
phenyl: O=C(NC(F)c1ccccc1)c1ccccc1 | O=C(NC(F)c1ccccc1)c1[c]cccc1 + [H] | 110.8
fluoro: O=C(NC(F)F)c1ccccc1 | O=C(NC(F)F)c1[c]cccc1 + [H] | 110.9
ethynyl: C#CC(F)NC(=O)c1ccccc1 | C#CC(F)NC(=O)c1[c]cccc1 + [H] | 110.9
hydroxy: O=C(NC(O)F)c1ccccc1 | O=C(NC(O)F)c1[c]cccc1 + [H] | 110.9
amino: NC(F)NC(=O)c1ccccc1 | NC(F)NC(=O)c1[c]cccc1 + [H] | 110.9
bromo: O=C(NC(F)Br)c1ccccc1 | O=C(NC(F)Br)c1[c]cccc1 + [H] | 110.9
chloro: O=C(NC(F)Cl)c1ccccc1 | O=C(NC(F)Cl)c1[c]cccc1 + [H] | 110.9
methylthio: CSC(F)NC(=O)c1ccccc1 | CSC(F)NC(=O)c1[c]cccc1 + [H] | 110.9
methoxy: COC(F)NC(=O)c1ccccc1 | COC(F)NC(=O)c1[c]cccc1 + [H] | 110.9
mercapto: O=C(NC(F)S)c1ccccc1 | O=C(NC(F)S)c1[c]cccc1 + [H] | 110.9
cyano: N#CC(F)NC(=O)c1ccccc1 | N#CC(F)NC(=O)c1[c]cccc1 + [H] | 111.0
benzyl: O=C(NC(F)Cc1ccccc1)c1ccccc1 | O=C(NC(F)Cc1ccccc1)c1[c]cccc1 + [H] | 111.0
acetamido: CC(=O)NC(F)NC(=O)c1ccccc1 | CC(=O)NC(F)NC(=O)c1[c]cccc1 + [H] | 111.1
formyl: O=CC(F)NC(=O)c1ccccc1 | O=CC(F)NC(=O)c1[c]cccc1 + [H] | 111.1
aminomethyl: NCC(F)NC(=O)c1ccccc1 | NCC(F)NC(=O)c1[c]cccc1 + [H] | 111.1
carboxy: O=C(NC(F)C(=O)O)c1ccccc1 | O=C(NC(F)C(=O)O)c1[c]cccc1 + [H] | 111.1
nitro: O=C(NC(F)[N+](=O)[O-])c1ccccc1 | O=C(NC(F)[N+](=O)[O-])c1[c]cccc1 + [H] | 111.2
acetyl: CC(=O)C(F)NC(=O)c1ccccc1 | CC(=O)C(F)NC(=O)c1[c]cccc1 + [H] | 111.2
acetoxy: CC(=O)OC(F)NC(=O)c1ccccc1 | CC(=O)OC(F)NC(=O)c1[c]cccc1 + [H] | 111.3
carbamoyl: NC(=O)C(F)NC(=O)c1ccccc1 | NC(=O)C(F)NC(=O)c1[c]cccc1 + [H] | 111.3
methylsulfonyl: CS(=O)(=O)C(F)NC(=O)c1ccccc1 | CS(=O)(=O)C(F)NC(=O)c1[c]cccc1 + [H] | 111.4
methoxycarbonyl: COC(=O)C(F)NC(=O)c1ccccc1 | COC(=O)C(F)NC(=O)c1[c]cccc1 + [H] | 115.0

### Hydrolysis of the C(=O)-O bond with O

substituent: molecule | product | reaction enthalpy (kcal/mol)
hydroxymethyl: O=C(CCO)OCO | O=C(O)CCO + OCO | 1.2
dimethylamino: CN(C)CC(=O)OCO | CN(C)CC(=O)O + OCO | 1.8
carbamoyl: NC(=O)CC(=O)OCO | NC(=O)CC(=O)O + OCO | 3.1
acetamido: CC(=O)NCC(=O)OCO | CC(=O)NCC(=O)O + OCO | 3.2
hydroxy: O=C(CO)OCO | O=C(O)CO + OCO | 3.3
acetyl: CC(=O)CC(=O)OCO | CC(=O)CC(=O)O + OCO | 3.3
amino: NCC(=O)OCO | NCC(=O)O + OCO | 3.3
aminomethyl: NCCC(=O)OCO | NCCC(=O)O + OCO | 3.3
methyl: CCC(=O)OCO | CCC(=O)O + OCO | 3.4
formyl: O=CCC(=O)OCO | O=CCC(=O)O + OCO | 3.4
H: CC(=O)OCO | CC(=O)O + OCO | 3.4
trifluoromethyl: O=C(CC(F)(F)F)OCO | O=C(O)CC(F)(F)F + OCO | 3.4
ethyl: CCCC(=O)OCO | CCCC(=O)O + OCO | 3.4
fluoro: O=C(CF)OCO | O=C(O)CF + OCO | 3.4
isopropyl: CC(C)CC(=O)OCO | CC(C)CC(=O)O + OCO | 3.4
methoxy: COCC(=O)OCO | COCC(=O)O + OCO | 3.5
cyclopropyl: O=C(CC1CC1)OCO | O=C(O)CC1CC1 + OCO | 3.5
vinyl: C=CCC(=O)OCO | C=CCC(=O)O + OCO | 3.5
carboxy: O=C(O)CC(=O)OCO | O=C(O)CC(=O)O + OCO | 3.5
mercapto: O=C(CS)OCO | O=C(O)CS + OCO | 3.5
ethynyl: C#CCC(=O)OCO | C#CCC(=O)O + OCO | 3.5
azido: [N-]=[N+]=NCC(=O)OCO | OCO + [N-]=[N+]=NCC(=O)O | 3.5
benzyl: O=C(CCc1ccccc1)OCO | O=C(O)CCc1ccccc1 + OCO | 3.5
chloro: O=C(CCl)OCO | O=C(O)CCl + OCO | 3.5
2-furyl: O=C(Cc1ccco1)OCO | O=C(O)Cc1ccco1 + OCO | 3.6
cyano: N#CCC(=O)OCO | N#CCC(=O)O + OCO | 3.6
tert-butyl: CC(C)(C)CC(=O)OCO | CC(C)(C)CC(=O)O + OCO | 3.6
nitro: O=C(C[N+](=O)[O-])OCO | O=C(O)C[N+](=O)[O-] + OCO | 3.7
methylthio: CSCC(=O)OCO | CSCC(=O)O + OCO | 3.7
4-pyridyl: O=C(Cc1ccncc1)OCO | O=C(O)Cc1ccncc1 + OCO | 3.7
phenyl: O=C(Cc1ccccc1)OCO | O=C(O)Cc1ccccc1 + OCO | 3.8
methylsulfonyl: CS(=O)(=O)CC(=O)OCO | CS(=O)(=O)CC(=O)O + OCO | 3.9
bromo: O=C(CBr)OCO | O=C(O)CBr + OCO | 4.0

### Proton affinity

substituent: molecule | product | proton affinity (kcal/mol)
nitro: O=C(O)CC(=O)OC[N+](=O)[O-] | O=C(O)CC(=[OH+])OC[N+](=O)[O-] | 195.1
cyano: N#CCOC(=O)CC(=O)O | N#CCOC(=[OH+])CC(=O)O | 196.1
trifluoromethyl: O=C(O)CC(=O)OCC(F)(F)F | O=C(O)CC(=[OH+])OCC(F)(F)F | 198.3
fluoro: O=C(O)CC(=O)OCF | O=C(O)CC(=[OH+])OCF | 199.2
chloro: O=C(O)CC(=O)OCCl | O=C(O)CC(=[OH+])OCCl | 200.1
methylsulfonyl: CS(=O)(=O)COC(=O)CC(=O)O | CS(=O)(=O)COC(=[OH+])CC(=O)O | 200.2
bromo: O=C(O)CC(=O)OCBr | O=C(O)CC(=[OH+])OCBr | 200.3
acetoxy: CC(=O)OCOC(=O)CC(=O)O | CC(=O)OCOC(=[OH+])CC(=O)O | 203.2
hydroxy: O=C(O)CC(=O)OCO | O=C(O)CC(=[OH+])OCO | 203.4
mercapto: O=C(O)CC(=O)OCS | O=C(O)CC(=[OH+])OCS | 203.8
carboxy: O=C(O)COC(=O)CC(=O)O | O=C(O)COC(=[OH+])CC(=O)O | 204.9
ethynyl: C#CCOC(=O)CC(=O)O | C#CCOC(=[OH+])CC(=O)O | 204.9
formyl: O=CCOC(=O)CC(=O)O | O=CCOC(=[OH+])CC(=O)O | 205.0
H: COC(=O)CC(=O)O | COC(=[OH+])CC(=O)O | 205.0
carbamoyl: NC(=O)COC(=O)CC(=O)O | NC(=O)COC(=[OH+])CC(=O)O | 205.8
hydroxymethyl: O=C(O)CC(=O)OCCO | O=C(O)CC(=[OH+])OCCO | 207.0
methylthio: CSCOC(=O)CC(=O)O | CSCOC(=[OH+])CC(=O)O | 207.0
methyl: CCOC(=O)CC(=O)O | CCOC(=[OH+])CC(=O)O | 207.5
methoxy: COCOC(=O)CC(=O)O | COCOC(=[OH+])CC(=O)O | 207.5
vinyl: C=CCOC(=O)CC(=O)O | C=CCOC(=[OH+])CC(=O)O | 207.7
acetyl: CC(=O)COC(=O)CC(=O)O | CC(=O)COC(=[OH+])CC(=O)O | 207.9
methoxycarbonyl: COC(=O)COC(=O)CC(=O)O | COC(=O)COC(=[OH+])CC(=O)O | 208.0
isopropenyl: C=C(C)COC(=O)CC(=O)O | C=C(C)COC(=[OH+])CC(=O)O | 208.2
ethyl: CCCOC(=O)CC(=O)O | CCCOC(=[OH+])CC(=O)O | 208.3
isopropyl: CC(C)COC(=O)CC(=O)O | CC(C)COC(=[OH+])CC(=O)O | 208.5
tert-butyl: CC(C)(C)COC(=O)CC(=O)O | CC(C)(C)COC(=[OH+])CC(=O)O | 208.8
acetamido: CC(=O)NCOC(=O)CC(=O)O | CC(=O)NCOC(=[OH+])CC(=O)O | 208.9
cyclopropyl: O=C(O)CC(=O)OCC1CC1 | O=C(O)CC(=[OH+])OCC1CC1 | 208.9
phenyl: O=C(O)CC(=O)OCc1ccccc1 | O=C(O)CC(=[OH+])OCc1ccccc1 | 209.3
aminomethyl: NCCOC(=O)CC(=O)O | NCCOC(=[OH+])CC(=O)O | 210.2
benzyl: O=C(O)CC(=O)OCCc1ccccc1 | O=C(O)CC(=[OH+])OCCc1ccccc1 | 210.9